A relaxed molecule: computed positions (Å); atoms in the order of the SMILES, hydrogens last

atom x y z
C1 1.83 2.62 2.04
C2 1.58 2.68 0.86
C3 1.26 2.71 -0.57
C4 0.46 1.48 -0.98
Cl5 0.30 1.50 -2.77
C6 -0.92 1.44 -0.34
C7 -1.71 0.16 -0.64
C8 -0.99 -1.08 -0.17
C9 -0.34 -1.91 -1.08
C10 0.36 -3.03 -0.64
C11 0.41 -3.33 0.72
C12 -0.24 -2.50 1.63
C13 -0.93 -1.39 1.19
H14 2.06 2.58 3.07
H15 0.70 3.61 -0.81
H16 2.19 2.74 -1.15
H17 1.02 0.58 -0.75
H18 -1.48 2.31 -0.66
H19 -0.76 1.52 0.74
H20 -2.68 0.24 -0.15
H21 -1.90 0.10 -1.71
H22 -0.38 -1.68 -2.14
H23 0.86 -3.67 -1.35
H24 0.95 -4.20 1.06
H25 -0.20 -2.73 2.69
H26 -1.44 -0.75 1.90

Bonds of each atom but hydrogen, with their lengths:
C1: C2 1.21, H14 1.06
C2: C1 1.21, C3 1.47
C3: C2 1.47, C4 1.52, H15 1.09, H16 1.10
C4: C3 1.52, Cl5 1.80, C6 1.52, H17 1.08
Cl5: C4 1.80
C6: C4 1.52, C7 1.53, H18 1.08, H19 1.09
C7: C6 1.53, C8 1.51, H20 1.09, H21 1.09
C8: C7 1.51, C9 1.39, C13 1.40
C9: C8 1.39, C10 1.39, H22 1.09
C10: C9 1.39, C11 1.39, H23 1.08
C11: C10 1.39, C12 1.39, H24 1.08
C12: C11 1.39, C13 1.38, H25 1.09
C13: C8 1.40, C12 1.38, H26 1.08

Triple bond: C1#C2
Aromatic bonds: C8:C9, C8:C13, C9:C10, C10:C11, C11:C12, C12:C13

SMILES: C#CC[C@H](Cl)CCc1ccccc1